Conformers of Cc1ccc([C@@H](Br)CCCF)cc1, calculated (isolated molecules, atoms numbered as in the SMILES, hydrogens last, from a machine-learned potential, ±0.1 kcal/mol)

conformer  shape                                                                        energy above the lowest (kcal/mol)
1          C4-C5-C6-Br7 118°; C5-C6-C8-C9 179°; C6-C8-C9-C10 -51°; C8-C9-C10-F11 -54°   0.00
2          C4-C5-C6-Br7 -68°; C5-C6-C8-C9 174°; C6-C8-C9-C10 -176°; C8-C9-C10-F11 62°   0.08
3          C4-C5-C6-Br7 113°; C5-C6-C8-C9 61°; C6-C8-C9-C10 178°; C8-C9-C10-F11 -63°    0.11
4          C4-C5-C6-Br7 120°; C5-C6-C8-C9 60°; C6-C8-C9-C10 72°; C8-C9-C10-F11 -67°     0.24
5          C4-C5-C6-Br7 143°; C5-C6-C8-C9 -60°; C6-C8-C9-C10 -178°; C8-C9-C10-F11 -61°  1.02